# Geometry (computed, isolated molecules, Å, at the energy minimum)

22
C7H10F3NO
C 1.986 1.595 -1.282
F 1.582 2.865 -3.196
O 0.406 -0.745 0.897
H 0.312 -2.850 2.313
C -2.018 -0.915 1.047
C 1.007 2.030 -2.326
H 2.543 0.325 0.268
H 0.782 -1.215 -1.079
H 2.884 2.191 -1.226
H -2.890 -1.554 0.980
F 0.513 1.001 -3.031
C 0.592 -0.338 -0.447
H -0.298 0.161 -0.832
H -1.280 1.046 1.231
C -2.148 0.404 1.158
H -3.123 0.868 1.178
H -0.643 -1.748 3.063
H -0.668 -2.351 0.221
C -0.697 -1.636 1.053
C 1.783 0.564 -0.465
N -0.579 -2.374 2.272
F -0.046 2.673 -1.800
SMILES: C=C[C@H](N)OC/C=C\C(F)(F)F

55
C16H33N3OSSi
H 0.716 -0.020 1.142
H -2.566 -3.302 -0.849
H -2.978 1.380 0.914
H 0.466 -4.963 -0.185
H -1.987 -2.598 2.094
C -1.691 -2.743 -1.188
C -1.023 2.210 1.246
H -2.966 2.730 2.055
C 1.340 -1.629 -1.834
H -1.636 -0.946 1.596
H 1.474 2.847 1.824
H 0.994 4.132 2.956
H 0.453 -1.388 -2.419
H -0.738 1.343 1.850
H -0.758 3.425 -2.754
C -1.196 -1.932 1.741
C 0.812 -0.090 0.055
N 2.988 -3.227 0.110
H -2.033 -1.762 -1.519
H 0.678 -4.476 1.512
C 0.705 3.178 2.522
H 3.097 -1.177 0.255
C -0.384 0.591 -0.606
O -0.529 3.383 1.862
H 1.163 2.343 -1.269
H 2.113 -0.895 -2.093
H 3.788 -4.319 -1.470
H -0.095 4.744 -0.254
C 1.063 -1.567 -0.326
H -0.459 -1.853 2.543
H -3.713 3.320 -0.461
Si -0.428 -2.657 0.190
H -2.420 4.304 0.221
C 2.351 -1.961 0.440
H -0.907 -4.940 0.922
H 4.016 -2.565 -1.555
H 2.409 -4.003 0.397
H -1.309 0.068 -0.351
C 3.317 -3.357 -1.281
N 0.663 2.830 -0.531
H 2.157 -1.952 1.515
C 0.171 4.095 -1.085
H -0.293 0.534 -1.696
H -2.165 2.038 -1.750
C -2.535 2.355 1.130
N -1.038 3.808 -1.859
C -1.691 2.756 -1.079
H -1.278 -3.268 -2.050
H 0.592 2.441 3.324
H 1.718 0.474 -0.196
H 0.929 4.581 -1.695
S 1.888 -3.250 -2.417
C 0.015 -4.421 0.646
C -0.552 2.061 -0.230
C -2.701 3.289 -0.063
SMILES: CO[C@H]1CC[C@H]2NCN[C@]21CC[C@]1([Si](C)(C)C)CNCSC1

55
C16H33N3OSSi
C -2.248 2.546 -1.773
H 1.224 2.840 0.690
H -2.074 -2.724 0.471
N -2.688 2.194 -0.424
H 0.342 -2.026 -2.302
H 3.590 3.780 -1.733
C -0.280 1.980 -0.569
H 3.283 3.640 0.012
C 0.308 0.587 -0.355
H -1.249 -0.528 -1.335
C 0.764 3.065 -0.287
H 0.482 5.164 0.303
N -0.846 2.139 -1.919
C -1.468 2.371 0.368
H 0.176 -1.199 3.738
Si 0.675 -2.171 1.531
O 1.763 3.060 -1.274
H 2.539 4.956 -0.924
H 0.832 0.592 0.602
H 1.088 -4.615 1.653
C -0.065 4.335 -0.143
H -0.442 -4.206 2.416
H -0.130 0.018 2.503
C -1.372 -2.907 -0.346
H -1.465 -0.373 0.397
H -2.878 2.083 -2.530
H -0.407 4.638 -1.134
H 3.039 -2.422 0.848
H 2.645 -0.705 0.977
H -1.880 -4.875 -0.318
H 1.721 -1.644 -1.272
H -1.291 -1.281 2.776
C 2.843 3.907 -0.955
H -0.095 -5.786 -1.490
H -2.323 3.628 -1.880
N -1.033 -4.324 -0.338
H -0.944 3.926 1.788
H 1.071 0.437 -1.122
H 1.075 -3.853 3.256
S 1.405 -3.967 -1.401
C 0.824 -2.257 -1.344
H 2.909 -1.665 2.431
C -0.226 -1.042 2.735
H -1.523 1.748 1.259
C -0.711 -0.548 -0.378
C -0.153 -1.978 -0.195
H -2.922 1.208 -0.418
C 0.588 -3.879 2.277
H -2.138 4.430 0.601
H -1.885 -2.625 -1.284
C 2.481 -1.684 1.427
C -1.225 3.854 0.737
H -0.688 -4.404 -2.441
C -0.237 -4.708 -1.485
H -0.781 1.268 -2.425
SMILES: CO[C@H]1CC[C@H]2NCN[C@]21CC[C@@]1([Si](C)(C)C)CNCSC1